Distorted molecules: calculated positions (Å), relaxed positions (Å), forces (kcal/mol/Å, ±0.2) and work on the way back, half of force times distance (kcal/mol); atoms in the order of the SMILES, hydrogens last

CS[C@@H](O)/C=C/C(N)=O

18
positions, relaxed positions, forces, work
C 0.406 2.070 -1.407 0.406 2.070 -1.407 0.4 0.1 0.8 0.0
S -1.149 1.445 -2.068 -1.149 1.445 -2.068 -0.3 -0.1 0.2 0.0
C -1.108 -0.255 -1.417 -1.108 -0.255 -1.417 0.6 -0.2 0.1 0.0
O -0.085 -1.030 -1.994 -0.085 -1.030 -1.994 0.2 0.0 0.0 0.0
C -0.960 -0.253 0.063 -0.960 -0.253 0.063 -2.9 1.4 -2.0 0.0
C 0.080 -0.772 0.714 0.080 -0.772 0.714 -4.0 3.6 11.9 0.0
C 0.135 -0.685 2.199 0.135 -0.685 2.199 -75.9 52.6 63.5 0.0
N 1.223 -1.285 2.757 1.223 -1.285 2.757 -17.7 10.1 1.2 0.0
O -0.788 -0.053 2.935 -0.704 -0.111 2.867 98.6 -67.2 -75.9 8.7
H 0.352 2.191 -0.328 0.352 2.191 -0.328 -0.1 0.1 -0.5 0.0
H 1.222 1.402 -1.667 1.222 1.402 -1.667 0.0 -0.1 -0.2 0.0
H 0.571 3.038 -1.874 0.571 3.038 -1.874 -0.1 0.0 -0.1 0.0
H -2.097 -0.641 -1.683 -2.097 -0.641 -1.683 -0.2 0.0 0.2 0.0
H -0.121 -0.884 -2.942 -0.121 -0.884 -2.942 0.1 -0.2 0.0 0.0
H -1.746 0.229 0.631 -1.746 0.229 0.631 0.3 -0.1 0.5 0.0
H 0.881 -1.260 0.177 0.881 -1.260 0.177 0.9 -0.5 0.9 0.0
H 1.267 -1.333 3.758 1.267 -1.333 3.758 0.2 0.4 1.0 0.0
H 1.834 -1.863 2.214 1.834 -1.863 2.214 -0.2 0.0 -1.7 0.0

Sum of the work: 8.7 kcal/mol. Energy above the relaxed shape: 9.9 kcal/mol

C[Si](C)(C)/C=C/C(=O)OCc1ccncc1

33
positions, relaxed positions, forces, work
C 0.178 2.738 -2.843 0.159 2.704 -2.808 -16.1 75.7 15.0 -0.9
Si -0.557 1.170 -3.138 -0.545 1.028 -3.224 83.3 -118.1 -26.0 10.0
C 0.161 0.276 -4.665 0.217 0.370 -4.796 113.0 127.5 -55.0 12.8
C -2.202 1.204 -3.526 -2.400 1.121 -3.409 -182.3 18.6 15.5 18.2
C -0.190 -0.284 -1.899 -0.157 -0.164 -1.836 191.2 347.3 82.6 26.6
C 0.644 0.039 -0.673 0.564 0.141 -0.751 -93.9 77.9 -138.9 13.1
C 0.722 -0.807 0.333 0.825 -0.870 0.301 50.4 -275.3 153.4 8.8
O 0.336 -2.210 0.484 0.415 -2.004 0.304 31.6 186.4 -25.5 22.7
O 1.745 -0.394 1.296 1.603 -0.351 1.273 -62.3 67.7 -84.4 6.8
C 1.949 -1.096 2.396 1.911 -1.239 2.363 26.3 -190.4 -22.2 13.5
C 0.874 -1.221 3.388 0.849 -1.172 3.422 62.5 168.1 86.4 4.8
C 0.883 -0.085 4.305 0.913 -0.214 4.429 -64.0 -102.0 57.5 9.2
C -0.197 -0.169 5.595 -0.096 -0.167 5.382 99.6 77.6 -119.5 17.8
N -1.212 -0.920 5.523 -1.141 -0.998 5.394 -8.7 -50.6 -43.4 4.5
C -1.106 -1.801 4.406 -1.193 -1.915 4.424 -151.4 -54.5 122.2 10.8
C -0.149 -2.057 3.571 -0.235 -2.043 3.425 29.8 51.1 35.3 -3.5
H -0.058 3.586 -3.567 -0.064 3.414 -3.606 7.2 -32.4 15.2 2.5
H -0.132 3.137 -1.866 -0.268 3.098 -1.885 -10.9 -2.4 -2.6 0.8
H 1.205 2.693 -2.667 1.242 2.666 -2.691 44.7 -4.2 -7.7 1.0
H 0.012 1.058 -5.597 -0.038 1.005 -5.645 -1.6 -31.1 46.1 -0.2
H 1.446 0.321 -4.814 1.304 0.330 -4.719 -77.2 -6.6 23.3 6.6
H -0.074 -0.585 -5.159 -0.139 -0.637 -5.013 -26.8 -62.1 -9.3 1.8
H -2.770 1.630 -2.599 -2.866 1.523 -2.510 21.5 2.9 -29.4 -2.5
H -2.513 1.930 -4.402 -2.676 1.762 -4.248 13.0 -40.5 36.1 5.1
H -2.850 0.223 -3.456 -2.823 0.133 -3.592 38.9 34.6 -25.5 0.7
H -0.598 -1.059 -1.815 -0.525 -1.188 -1.879 -134.0 -275.9 13.5 12.5
H 0.884 1.053 -0.233 0.989 1.123 -0.584 4.4 -17.9 -39.8 6.6
H 2.941 -0.998 2.833 2.862 -0.879 2.749 -4.8 21.8 -3.4 1.6
H 2.088 -2.346 1.842 2.021 -2.250 1.980 -7.4 64.7 44.6 6.4
H 1.801 0.387 4.464 1.738 0.485 4.475 23.4 32.8 2.0 0.9
H -0.156 0.813 6.056 -0.065 0.569 6.175 -5.7 -12.8 28.3 3.0
H -2.024 -2.572 4.449 -2.045 -2.582 4.448 46.6 45.2 -10.3 -0.7
H -0.273 -2.509 2.757 -0.335 -2.795 2.655 -40.2 -123.0 -134.3 25.7

Sum of the work: 247.0 kcal/mol. Energy above the relaxed shape: 271.4 kcal/mol

O=c1ccoc(C2CCC2)c1

21
positions, relaxed positions, forces, work
O -2.122 -2.870 2.194 -2.122 -2.870 2.194 4.2 -3.2 2.5 0.0
C -1.866 -1.922 1.465 -1.866 -1.922 1.465 -17.2 6.7 -5.4 0.0
C -2.891 -1.102 0.822 -2.891 -1.102 0.822 -14.3 -17.9 13.8 0.0
C -2.544 -0.076 0.033 -2.544 -0.076 0.033 -182.8 -55.1 40.7 0.0
O -1.419 0.238 -0.198 -1.266 0.280 -0.229 269.8 63.0 -46.0 22.7
C -0.264 -0.444 0.339 -0.264 -0.444 0.339 -40.4 -5.0 3.5 0.0
C 1.077 0.064 -0.039 1.077 0.064 -0.039 -12.5 10.3 -8.0 0.0
C 1.422 0.254 -1.538 1.422 0.254 -1.538 0.7 0.4 -0.4 0.0
C 2.236 1.503 -1.138 2.236 1.503 -1.138 -0.5 0.0 0.2 0.0
C 1.404 1.566 0.161 1.404 1.566 0.161 1.5 0.2 -0.2 0.0
C -0.509 -1.494 1.147 -0.509 -1.494 1.147 5.6 4.9 -3.8 0.0
H -3.932 -1.330 0.990 -3.932 -1.330 0.990 1.1 -1.2 0.8 0.0
H -3.241 0.572 -0.474 -3.241 0.572 -0.474 -12.4 -1.7 1.2 0.0
H 1.830 -0.554 0.448 1.830 -0.554 0.448 -2.9 -1.4 0.9 0.0
H 0.530 0.532 -2.097 0.530 0.532 -2.097 -0.1 -0.2 -0.1 0.0
H 1.930 -0.564 -2.041 1.930 -0.564 -2.041 -0.1 -0.1 -0.1 0.0
H 2.210 2.362 -1.802 2.210 2.362 -1.802 -0.1 0.1 0.0 0.0
H 3.272 1.244 -0.926 3.272 1.244 -0.926 0.3 0.0 -0.1 0.0
H 0.508 2.169 0.022 0.508 2.169 0.022 -0.6 0.4 0.1 0.0
H 1.897 1.851 1.086 1.897 1.851 1.086 -0.2 0.0 -0.1 0.0
H 0.319 -2.040 1.575 0.319 -2.040 1.575 0.7 -0.4 0.4 0.0

Sum of the work: 22.7 kcal/mol. Energy above the relaxed shape: 19.9 kcal/mol